Isomers of C15H29ClN4O2, calculated (gas phase, 298.15 K, from a machine-learned potential, ±0.3 kcal/mol)

| isomer | enthalpy above the lowest of these (kcal/mol) |
| --- | --- |
| COC(=O)[C@@H]1C[C@]2(Cl)NCNC[C@@H](N(C)C)[C@@H]2N1C(C)(C)C | 0.0 |
| COC(=O)[C@@H]1C[C@@]2(Cl)NCNC[C@@H](N(C)C)[C@@H]2N1C(C)(C)C | 1.2 |
| COC(=O)[C@@H]1C[C@@]2(Cl)NCNC[C@@H](N(C)C)[C@H]2N1C(C)(C)C | 2.9 |
| COC(=O)[C@@H]1C[C@]2(Cl)NCNC[C@@H](N(C)C)[C@H]2N1C(C)(C)C | 9.6 |